Distorted molecules: calculated positions (Å) and forces (eV/Å, ±0.009); atoms in the order of the SMILES, hydrogens last

Nc1ccc(CSSCC2CCC2)cc1

Energy above the relaxed shape: 0.351 eV

N1: at (-1.112, 0.179, 3.270); force (-0.978, -0.432, -0.930)
C2: at (-0.961, -0.716, 2.180); force (1.796, 0.861, 1.231)
C3: at (-2.035, -1.174, 1.483); force (-0.344, -0.570, -0.888)
C4: at (-1.881, -1.993, 0.386); force (1.587, -0.678, -1.051)
C5: at (-0.589, -2.384, -0.060); force (-0.212, 0.807, 1.122)
C6: at (-0.410, -3.192, -1.292); force (1.814, 0.160, -0.064)
S7: at (-0.568, -2.203, -2.827); force (-0.694, -0.335, -0.270)
S8: at (0.758, -0.732, -2.642); force (0.895, 0.350, -0.002)
C9: at (-0.138, 0.589, -1.789); force (-0.743, -0.248, 0.385)
C10: at (0.725, 1.795, -1.574); force (1.361, -1.042, 0.064)
C11: at (0.230, 2.927, -0.663); force (-1.056, -0.690, -0.077)
C12: at (1.622, 3.039, -0.102); force (1.113, 0.202, 0.989)
C13: at (1.948, 1.608, -0.580); force (-0.209, 0.782, -1.201)
C14: at (0.530, -1.896, 0.672); force (-0.838, -1.012, -0.762)
C15: at (0.337, -1.090, 1.773); force (0.192, 0.403, 0.478)
H16: at (-2.028, 0.122, 3.716); force (0.677, 0.032, -0.102)
H17: at (-0.349, 0.171, 3.908); force (0.268, -0.044, 0.450)
H18: at (-3.003, -0.884, 1.754); force (-1.268, 0.400, 0.485)
H19: at (-2.712, -2.329, -0.215); force (-0.301, 0.054, 0.177)
H20: at (-1.167, -3.943, -1.400); force (-0.313, -0.530, -0.076)
H21: at (0.627, -3.645, -1.327); force (-1.260, 0.288, 0.141)
H22: at (-0.994, 0.832, -2.400); force (-0.364, 0.102, -0.240)
H23: at (-0.511, 0.180, -0.844); force (0.144, 0.182, -0.065)
H24: at (1.110, 2.140, -2.543); force (-0.185, 0.243, 0.253)
H25: at (-0.219, 3.754, -1.188); force (-0.154, 0.426, 0.121)
H26: at (-0.477, 2.515, 0.099); force (0.469, 0.366, -0.583)
H27: at (1.711, 3.249, 0.968); force (0.007, -0.053, -0.156)
H28: at (2.260, 3.740, -0.627); force (-0.104, 0.277, -0.181)
H29: at (2.941, 1.395, -0.998); force (-0.333, 0.207, 0.054)
H30: at (1.725, 0.873, 0.150); force (-0.337, -0.729, 0.748)
H31: at (1.522, -2.242, 0.380); force (-0.192, 0.319, 0.092)
H32: at (1.213, -0.732, 2.327); force (-0.438, -0.097, -0.140)

Bond to hydrogen, length, relaxed length, force on H away from its neighbour:
N1–H16 1.020 1.007 -0.654
N1–H17 0.995 1.006 0.495
C3–H18 1.046 1.082 1.410
C4–H19 1.079 1.083 0.116
C6–H20 1.072 1.092 0.600
C6–H21 1.132 1.087 -1.274
C9–H22 1.079 1.090 0.447
C9–H23 1.095 1.091 -0.173
C10–H24 1.098 1.092 -0.212
C11–H25 1.078 1.088 0.332
C11–H26 1.118 1.091 -0.829
C12–H27 1.094 1.087 -0.162
C12–H28 1.084 1.089 0.206
C13–H29 1.098 1.088 -0.362
C13–H30 1.060 1.091 1.092
C14–H31 1.090 1.082 -0.301
C15–H32 1.097 1.083 -0.452

CC(C)(C)[C@H]1C=C[C@H](CC#N)C=C1

Energy above the relaxed shape: 1.804 eV

C1: at (1.527, 0.211, -2.548); force (-1.843, -2.208, 0.763)
C2: at (0.147, 0.371, -1.828); force (3.140, 2.724, 0.843)
C3: at (-0.612, -0.837, -1.850); force (-0.793, -3.413, -3.910)
C4: at (-0.531, 1.468, -2.553); force (-0.695, 3.385, 0.002)
C5: at (0.453, 0.870, -0.318); force (-0.978, -2.224, -0.014)
C6: at (-0.861, 1.148, 0.421); force (2.752, 0.044, -2.121)
C7: at (-1.257, 0.369, 1.369); force (-3.482, -0.168, 3.765)
C8: at (-0.551, -0.795, 2.023); force (1.227, 3.105, 0.941)
C9: at (-0.483, -0.590, 3.563); force (-3.090, 0.440, -0.883)
C10: at (0.147, -1.685, 4.182); force (0.835, -2.806, 1.570)
N11: at (0.595, -2.648, 4.669); force (-0.346, 1.138, -0.554)
C12: at (0.850, -0.853, 1.569); force (1.905, 0.010, -4.029)
C13: at (1.305, -0.207, 0.427); force (-3.105, 1.027, 1.607)
H14: at (2.176, 1.000, -2.456); force (1.198, 2.253, 0.346)
H15: at (2.044, -0.645, -2.164); force (0.324, -0.645, 0.326)
H16: at (1.386, 0.000, -3.581); force (-0.313, -0.028, -0.959)
H17: at (-0.795, -1.223, -2.995); force (0.438, 1.054, 2.486)
H18: at (-0.112, -1.660, -1.410); force (0.759, -0.814, 0.570)
H19: at (-1.566, -0.839, -1.426); force (-1.544, 0.577, 0.745)
H20: at (-0.679, 1.237, -3.627); force (0.431, 0.321, 0.479)
H21: at (-1.545, 1.674, -2.166); force (0.260, -0.250, -0.061)
H22: at (0.027, 2.520, -2.367); force (-1.005, -2.373, -0.871)
H23: at (1.006, 1.776, -0.400); force (0.592, 0.743, -0.143)
H24: at (-1.448, 1.964, 0.092); force (-0.475, 0.675, -0.193)
H25: at (-2.258, 0.716, 1.891); force (1.858, -1.058, -0.952)
H26: at (-1.114, -1.638, 1.859); force (-0.972, -2.337, -0.564)
H27: at (0.075, 0.270, 3.760); force (0.737, 1.562, 0.315)
H28: at (-1.541, -0.441, 3.961); force (1.358, -0.251, -0.271)
H29: at (1.551, -1.613, 1.887); force (-0.296, -0.129, 0.694)
H30: at (2.248, -0.365, -0.016); force (1.120, -0.352, 0.072)

Bond to hydrogen, length, relaxed length, force on H away from its neighbour:
C1–H14 1.026 1.091 2.522
C1–H15 1.071 1.088 0.789
C1–H16 1.064 1.090 0.978
C3–H17 1.222 1.090 -2.728
C3–H18 1.059 1.091 1.228
C3–H19 1.044 1.091 1.712
C4–H20 1.108 1.091 -0.589
C4–H21 1.105 1.088 -0.307
C4–H22 1.205 1.092 -2.671
C5–H23 1.065 1.098 0.951
C6–H24 1.058 1.083 0.844
C7–H25 1.181 1.085 -2.306
C8–H26 1.027 1.097 2.541
C9–H27 1.044 1.089 1.740
C9–H28 1.140 1.091 -1.388
C12–H29 1.082 1.084 0.103
C13–H30 1.054 1.082 1.025

N[C@@](O)(CCCO)c1ccccc1

Energy above the relaxed shape: 0.463 eV

N1: at (-1.713, 1.630, 1.060); force (-1.450, -0.587, 1.581)
C2: at (-1.008, 0.795, 0.162); force (0.077, -1.934, 0.615)
O3: at (-1.916, 0.239, -0.753); force (0.115, -0.393, -1.440)
C4: at (0.038, 1.614, -0.476); force (0.826, 1.863, -2.841)
C5: at (1.074, 0.956, -1.430); force (-0.523, 0.503, 0.445)
C6: at (0.617, 0.599, -2.825); force (0.478, 1.525, -0.620)
O7: at (-0.216, -0.507, -2.823); force (-0.823, -1.054, 1.085)
C8: at (-0.341, -0.334, 0.964); force (-0.083, 2.083, 0.508)
C9: at (-0.425, -1.633, 0.619); force (0.276, -2.312, -1.283)
C10: at (0.294, -2.622, 1.333); force (-1.220, 0.614, -0.552)
C11: at (0.977, -2.274, 2.462); force (0.855, -1.106, 0.245)
C12: at (1.051, -0.951, 2.802); force (1.084, 1.158, 2.462)
C13: at (0.408, 0.025, 2.086); force (-0.128, 0.360, 0.092)
H14: at (-2.409, 1.030, 1.581); force (0.950, 1.052, -0.834)
H15: at (-2.233, 2.289, 0.505); force (-0.280, 0.227, -0.007)
H16: at (-1.422, -0.153, -1.519); force (-0.476, 0.442, 0.833)
H17: at (0.590, 2.168, 0.264); force (0.141, 0.004, 0.485)
H18: at (-0.462, 2.406, -1.114); force (0.200, -0.621, 0.741)
H19: at (1.465, 0.085, -0.941); force (0.396, -0.597, 0.117)
H20: at (1.904, 1.665, -1.556); force (-0.210, -0.155, 0.083)
H21: at (0.134, 1.476, -3.318); force (0.125, -0.428, 0.424)
H22: at (1.495, 0.375, -3.413); force (0.430, -0.064, -0.242)
H23: at (-0.572, -0.695, -3.678); force (-0.125, 0.028, -0.709)
H24: at (-0.966, -1.928, -0.296); force (0.231, 0.170, 0.726)
H25: at (0.208, -3.637, 1.035); force (0.024, -0.682, -0.254)
H26: at (1.514, -3.018, 3.059); force (-0.288, 0.244, -0.273)
H27: at (1.609, -0.682, 3.747); force (-0.641, -0.187, -1.229)
H28: at (0.434, 1.058, 2.420); force (0.040, -0.158, -0.161)

Bond to hydrogen, length, relaxed length, force on H away from its neighbour:
N1–H14 1.056 1.013 -1.635
N1–H15 1.006 1.014 0.297
O3–H16 0.992 0.969 -1.055
C4–H17 1.077 1.090 0.408
C4–H18 1.133 1.096 -0.939
C5–H19 1.073 1.092 0.682
C5–H20 1.099 1.092 -0.268
C6–H21 1.116 1.094 -0.578
C6–H22 1.080 1.091 0.495
O7–H23 0.945 0.959 0.683
C9–H24 1.103 1.080 -0.761
C10–H25 1.061 1.082 0.722
C11–H26 1.095 1.081 -0.456
C12–H27 1.130 1.082 -1.389
C13–H28 1.086 1.081 -0.199